Computed conformers (gas phase, atoms numbered as in the SMILES, hydrogens last, machine-learned potential, ±0.4 kJ/mol):

COC(=O)[C@H]1CCCCC[C@H]2C[C@H]21

conformer: shape, ΔE (kJ/mol)
1: C1-O2-C3-O4 -2°; O2-C3-C5-C6 152°, 0.0
2: C1-O2-C3-O4 1°; O2-C3-C5-C6 -38°, 0.7
3: C1-O2-C3-O4 -1°; O2-C3-C5-C6 170°, 2.3
4: C1-O2-C3-O4 -2°; O2-C3-C5-C6 152°, 8.2

COC(=O)[C@H]1CCCCC[C@H]2C[C@@H]21

1: C1-O2-C3-O4 -2°; O2-C3-C5-C6 143°, 0.0
2: C1-O2-C3-O4 -1°; O2-C3-C5-C6 131°, 0.1
3: C1-O2-C3-O4 0°; O2-C3-C5-C6 -69°, 1.9
4: C1-O2-C3-O4 1°; O2-C3-C5-C6 79°, 13.5
5: C1-O2-C3-O4 -1°; O2-C3-C5-C6 142°, 14.5

C=C(C=O)[C@]1(C#CNC(=O)N[C@H]2Cc3n[nH]nc32)CC[C@H]1CN

1: C1-C2-C3-O4 174°; C1-C2-C5-C6 116°; C7-N8-C9-O10 175°; N8-C9-N11-C12 -176°; C9-N11-C12-C13 80°; hydrogen bond N11-H···N23 2.09 Å, 0.0
2: C1-C2-C3-O4 -180°; C1-C2-C5-C6 -1°; C7-N8-C9-O10 -179°; N8-C9-N11-C12 -176°; C9-N11-C12-C13 80°, 16.2
3: C1-C2-C3-O4 -179°; C1-C2-C5-C6 -110°; C7-N8-C9-O10 -166°; N8-C9-N11-C12 180°; C9-N11-C12-C13 -51°; hydrogen bond N11-H···N23 2.03 Å, 16.2
4: C1-C2-C3-O4 179°; C1-C2-C5-C6 0°; C7-N8-C9-O10 -176°; N8-C9-N11-C12 -173°; C9-N11-C12-C13 -56°, 18.6